Computed positions (Å), a relaxed molecule. Atoms in the order of the SMILES, hydrogens last

**N#C[C@](N)(CN)Cc1ccc([N+](=O)[O-])cc1**

atom  x (Å)   y (Å)   z (Å)
N1    1.162   1.888   -2.151
C2    0.448   1.004   -1.930
C3    -0.481  -0.130  -1.679
N4    0.208   -1.399  -1.555
C5    -1.426  -0.220  -2.883
N6    -0.666  -0.501  -4.092
C7    -1.294  0.161   -0.408
C8    -0.457  0.183   0.840
C9    0.182   1.356   1.247
C10   0.978   1.374   2.384
C11   1.123   0.202   3.108
N12   1.954   0.213   4.318
O13   2.485   1.269   4.631
O14   2.064   -0.833  4.940
C15   0.505   -0.982  2.734
C16   -0.285  -0.981  1.593
H17   0.961   -1.344  -0.881
H18   0.599   -1.641  -2.458
H19   -2.023  0.696   -2.930
H20   -2.093  -1.059  -2.689
H21   -0.231  0.339   -4.448
H22   -1.269  -0.860  -4.818
H23   -2.046  -0.625  -0.336
H24   -1.805  1.117   -0.531
H25   0.059   2.261   0.670
H26   1.477   2.271   2.714
H27   0.646   -1.870  3.329
H28   -0.774  -1.892  1.280